Calculated forces (±0.9 kJ/mol/Å), one bond to hydrogen stretched or pressed. Atoms in the order of the SMILES, hydrogens last

molecule	bond	relaxed length (Å)	length (Å)	force on H, away from its neighbour (kJ/mol/Å)	energy above the relaxed shape (kJ/mol)
C#CCC/C(=N\CN(C)C)OC	C12–H28	1.088	1.414	-431.6	95.5
CSCC(=C=O)CO	C7–H15	1.095	0.963	594.8	34.3